Conformers of COCNC(=O)NCBr, computed (isolated molecules, atoms numbered as in the SMILES, hydrogens last, machine-learned potential, ±0.4 kJ/mol)

conformer,shape,ΔE (kJ/mol)
1,C1-O2-C3-N4 -70°; O2-C3-N4-C5 96°; C3-N4-C5-O6 11°; N4-C5-N7-C8 165°; C5-N7-C8-Br9 -81°,0.0
2,C1-O2-C3-N4 66°; O2-C3-N4-C5 74°; C3-N4-C5-O6 155°; N4-C5-N7-C8 168°; C5-N7-C8-Br9 -90°; hydrogen bond N7-H···O2 2.13 Å,0.1
3,C1-O2-C3-N4 69°; O2-C3-N4-C5 -97°; C3-N4-C5-O6 -6°; N4-C5-N7-C8 -1°; C5-N7-C8-Br9 -73°,2.1
4,C1-O2-C3-N4 -70°; O2-C3-N4-C5 107°; C3-N4-C5-O6 0°; N4-C5-N7-C8 1°; C5-N7-C8-Br9 -73°,4.2
5,C1-O2-C3-N4 180°; O2-C3-N4-C5 -68°; C3-N4-C5-O6 -172°; N4-C5-N7-C8 174°; C5-N7-C8-Br9 -82°; hydrogen bond N7-H···O2 2.15 Å,5.7